Calculated conformers (gas phase, atoms numbered as in the SMILES, hydrogens last, ±0.004 eV)

CS[C@@H]1CCCO[C@@H]2COC[C@H]21

conformer  shape              energy above the lowest (eV)
1          C1-S2-C3-C4 -72°   0.000
2          C1-S2-C3-C4 73°    0.019
3          C1-S2-C3-C4 -66°   0.047
4          C1-S2-C3-C4 -59°   0.072
5          C1-S2-C3-C4 -152°  0.090

CS[C@@H]1CCCS1

conformer  shape              energy above the lowest (eV)
1          C1-S2-C3-C4 176°   0.000
2          C1-S2-C3-C4 -76°   0.015
3          C1-S2-C3-C4 62°    0.018
4          C1-S2-C3-C4 -179°  0.035
5          C1-S2-C3-C4 59°    0.049

17
CS[C@@H]1CCCS1 conformer 1, 0.000 eV
C -2.522 -1.123 -0.937
S -1.722 -0.469 0.533
C 0.008 -0.809 0.106
C 0.906 -0.223 1.193
C 1.089 1.250 0.851
C 1.497 1.297 -0.616
S 0.572 -0.041 -1.448
H -2.175 -0.590 -1.819
H -2.332 -2.190 -1.041
H -3.591 -0.963 -0.815
H 0.131 -1.885 0.006
H 1.870 -0.733 1.162
H 0.470 -0.372 2.182
H 1.841 1.724 1.481
H 0.145 1.776 0.989
H 1.252 2.244 -1.090
H 2.561 1.106 -0.736

17
CS[C@@H]1CCCS1 conformer 2, 0.015 eV
C -1.458 0.924 2.266
S 0.219 0.391 1.874
C 0.269 0.842 0.120
C -0.496 -0.120 -0.786
C 0.421 -1.310 -1.020
C 1.759 -0.727 -1.451
S 2.002 0.765 -0.430
H -1.600 0.757 3.331
H -2.204 0.351 1.719
H -1.581 1.986 2.058
H -0.086 1.867 0.023
H -1.446 -0.408 -0.336
H -0.705 0.382 -1.734
H 0.542 -1.858 -0.085
H 0.026 -1.993 -1.771
H 2.589 -1.407 -1.276
H 1.748 -0.442 -2.502

17
CS[C@@H]1CCCS1 conformer 3, 0.018 eV
C 0.943 -1.906 1.498
S 2.155 -0.818 0.734
C 1.105 0.195 -0.325
C 0.048 1.032 0.389
C -0.971 1.436 -0.666
C -1.347 0.153 -1.398
S 0.212 -0.768 -1.603
H 1.506 -2.700 1.981
H 0.303 -2.336 0.730
H 0.346 -1.390 2.246
H 1.818 0.844 -0.834
H -0.442 0.426 1.153
H 0.515 1.884 0.882
H -1.850 1.911 -0.228
H -0.520 2.139 -1.368
H -1.778 0.338 -2.378
H -2.046 -0.441 -0.812

17
CS[C@@H]1CCCS1 conformer 4, 0.035 eV
C -0.329 2.086 2.235
S -1.290 1.395 0.882
C 0.027 0.570 -0.028
C -0.564 -0.094 -1.273
C 0.337 -1.264 -1.641
C 0.565 -2.027 -0.346
S 0.889 -0.750 0.909
H 0.443 2.756 1.862
H -1.018 2.651 2.858
H 0.117 1.290 2.827
H 0.773 1.316 -0.299
H -0.667 0.632 -2.078
H -1.561 -0.470 -1.028
H -0.117 -1.898 -2.402
H 1.291 -0.898 -2.023
H 1.423 -2.693 -0.387
H -0.318 -2.602 -0.068

CS[C@@H]1CCCS[C@H](B(O)O)[C@@H]1C(F)F

conformer  shape                                                                                             energy above the lowest (eV)
1          C1-S2-C3-C4 -57°; S7-C8-B9-O10 146°; C8-B9-O10-H27 13°; C8-B9-O11-H28 179°; C8-C12-C13-F14 -55°   0.000
2          C1-S2-C3-C4 -63°; S7-C8-B9-O10 -31°; C8-B9-O10-H27 180°; C8-B9-O11-H28 175°; C8-C12-C13-F14 176°  0.031
3          C1-S2-C3-C4 -155°; S7-C8-B9-O10 22°; C8-B9-O10-H27 178°; C8-B9-O11-H28 15°; C8-C12-C13-F14 59°    0.036
4          C1-S2-C3-C4 -78°; S7-C8-B9-O10 162°; C8-B9-O10-H27 -1°; C8-B9-O11-H28 -6°; C8-C12-C13-F14 176°    0.068
5          C1-S2-C3-C4 -53°; S7-C8-B9-O10 127°; C8-B9-O10-H27 -179°; C8-B9-O11-H28 179°; C8-C12-C13-F14 71°  0.146

CS[C@@H]1CCCS[C@H](B(O)O)[C@H]1C(F)F

conformer  shape                                                                                              energy above the lowest (eV)
1          C1-S2-C3-C4 -159°; S7-C8-B9-O10 15°; C8-B9-O10-H27 -3°; C8-B9-O11-H28 -175°; C8-C12-C13-F14 66°    0.000
2          C1-S2-C3-C4 -153°; S7-C8-B9-O10 -143°; C8-B9-O10-H27 16°; C8-B9-O11-H28 -5°; C8-C12-C13-F14 -52°   0.001
3          C1-S2-C3-C4 -152°; S7-C8-B9-O10 -85°; C8-B9-O10-H27 176°; C8-B9-O11-H28 -175°; C8-C12-C13-F14 70°  0.200
4          C1-S2-C3-C4 -67°; S7-C8-B9-O10 -76°; C8-B9-O10-H27 178°; C8-B9-O11-H28 -176°; C8-C12-C13-F14 -52°  0.221
5          C1-S2-C3-C4 -147°; S7-C8-B9-O10 108°; C8-B9-O10-H27 5°; C8-B9-O11-H28 3°; C8-C12-C13-F14 -168°     0.252

CS[C@@H]1CCCSC1

conformer  shape                                   energy above the lowest (eV)
1          C1-S2-C3-C4 -168°; S2 on C3 equatorial  0.000
2          C1-S2-C3-C4 -71°; S2 on C3 equatorial   0.030
3          C1-S2-C3-C4 62°; S2 on C3 equatorial    0.041
4          C1-S2-C3-C4 71°                         0.254
5          C1-S2-C3-C4 -59°                        0.256

CS[C@@H]1CCN[C@@](CN)(N[Si](C)(C)C)C1

conformer  shape                                                                                                                                                        energy above the lowest (eV)
1          C1-S2-C3-C4 -72°; N6-C7-C8-N9 -60°; C7-C8-N9-H27 176°; N6-C7-N10-Si11 163°; C7-N10-Si11-C12 -77°; S2 on C3 equatorial; C8 on C7 equatorial; N10 on C7 axial  0.000
2          C1-S2-C3-C4 62°; N6-C7-C8-N9 -177°; C7-C8-N9-H27 72°; N6-C7-N10-Si11 -63°; C7-N10-Si11-C12 41°; S2 on C3 equatorial; C8 on C7 equatorial; N10 on C7 axial    0.019
3          C1-S2-C3-C4 -66°; N6-C7-C8-N9 53°; C7-C8-N9-H27 -88°; N6-C7-N10-Si11 -61°; C7-N10-Si11-C12 44°; S2 on C3 equatorial; C8 on C7 equatorial; N10 on C7 axial    0.020
4          C1-S2-C3-C4 -76°; N6-C7-C8-N9 55°; C7-C8-N9-H27 65°; N6-C7-N10-Si11 167°; C7-N10-Si11-C12 173°; S2 on C3 axial; C8 on C7 axial; N10 on C7 equatorial         0.105
5          C1-S2-C3-C4 -161°; N6-C7-C8-N9 -174°; C7-C8-N9-H27 -39°; N6-C7-N10-Si11 -75°; C7-N10-Si11-C12 161°; S2 on C3 axial; C8 on C7 axial; N10 on C7 equatorial     0.132